## Isomers (calculated, isolated molecules, 298.15 K)

### C11H23N5OSi (±0.3 kcal/mol)

isomer	relative enthalpy (kcal/mol)
C[Si](C)(C)O[C@H]([C@H]1CCCCNC1)n1cnnn1	0.0
C[Si](C)(C)O[C@H]([C@@H]1CCCCNC1)n1cnnn1	3.3

### C9H12O4 (±0.2 kcal/mol)

isomer	relative enthalpy (kcal/mol)
C=C[C@H](C=O)OC/C=C/OC(C)=O	0.3
C=C[C@H](C=O)OC/C=C\OC(C)=O	0.0

### C12H13ClO (±0.2 kcal/mol)

isomer	relative enthalpy (kcal/mol)
COc1ccc(/C=C(\Cl)C2CC2)cc1	0.0
COc1ccc(/C=C(/Cl)C2CC2)cc1	0.2

### C9H11NS (±0.2 kcal/mol)

isomer	relative enthalpy (kcal/mol)
C(=N/CC1CC1)/c1cccs1	5.1
C(=N\CC1CC1)/c1cccs1	0.0

### C5H10O4S2 (±0.2 kcal/mol)

isomer	relative enthalpy (kcal/mol)
CS(=O)(=O)/C=C/CS(C)(=O)=O	0.7
CS(=O)(=O)/C=C\CS(C)(=O)=O	0.0

### C11H10N2O4 (±0.3 kcal/mol)

isomer	relative enthalpy (kcal/mol)
O=C(O)C[C@H]1C(=O)NC(=O)[C@H]1c1ccncc1	0.6
O=C(O)C[C@H]1C(=O)NC(=O)[C@@H]1c1ccncc1	0.0

### C13H17N3O2S2 (±0.3 kcal/mol)

isomer	relative enthalpy (kcal/mol)
CC(=O)[C@]1(N)SC[C@@H]1/C=N/[C@H]1CCCc2scnc2O1	1.3
CC(=O)[C@]1(N)SC[C@@H]1/C=N/[C@@H]1CCCc2scnc2O1	0.0
CC(=O)[C@]1(N)SC[C@H]1/C=N\[C@@H]1CCCc2scnc2O1	2.5
CC(=O)[C@]1(N)SC[C@H]1/C=N\[C@H]1CCCc2scnc2O1	1.7

### C18H24O2 (±0.9 kcal/mol)

isomer	relative enthalpy (kcal/mol)
O=C(Oc1ccccc1)C1CC[C@H]2CCCC[C@@H]2CC1	0.0
C=Cc1ccc([C@H](O)C2CCCCCC2)c(C(C)=O)c1	23.1